Conformers (computed, isolated molecules, atoms numbered as in the SMILES, hydrogens last, ±0.4 kJ/mol)

O=C(OC1CCCCCC1)[C@H]1CCC[C@H]2C[C@H]21:

conformer: shape | ΔE (kJ/mol)
1: O1-C2-O3-C4 -2°; C2-O3-C4-C5 -153°; O1-C2-C11-C12 -15° | 0.0
2: O1-C2-O3-C4 -2°; C2-O3-C4-C5 -150°; O1-C2-C11-C12 -16° | 0.8
3: O1-C2-O3-C4 0°; C2-O3-C4-C5 -76°; O1-C2-C11-C12 151° | 6.7
4: O1-C2-O3-C4 -1°; C2-O3-C4-C5 -81°; O1-C2-C11-C12 -143° | 11.0

O=C(OC1CCCCCC1)[C@H]1CCC[C@H]2C[C@@H]21:

1: O1-C2-O3-C4 -5°; C2-O3-C4-C5 -81°; O1-C2-C11-C12 -27° | 0.0
2: O1-C2-O3-C4 -2°; C2-O3-C4-C5 -78°; O1-C2-C11-C12 -25° | 1.1
3: O1-C2-O3-C4 3°; C2-O3-C4-C5 -157°; O1-C2-C11-C12 -98° | 1.4
4: O1-C2-O3-C4 1°; C2-O3-C4-C5 -82°; O1-C2-C11-C12 -86° | 1.4
5: O1-C2-O3-C4 2°; C2-O3-C4-C5 -153°; O1-C2-C11-C12 131° | 2.1

O=C(OC1CCCCCC1)[C@H]1CCC[C@@H]2C[C@H]21:

1: O1-C2-O3-C4 -4°; C2-O3-C4-C5 158°; O1-C2-C11-C12 -23° | 0.0
2: O1-C2-O3-C4 -2°; C2-O3-C4-C5 84°; O1-C2-C11-C12 -25° | 2.1
3: O1-C2-O3-C4 3°; C2-O3-C4-C5 78°; O1-C2-C11-C12 -105° | 3.4
4: O1-C2-O3-C4 3°; C2-O3-C4-C5 78°; O1-C2-C11-C12 -103° | 4.7
5: O1-C2-O3-C4 2°; C2-O3-C4-C5 150°; O1-C2-C11-C12 -104° | 5.1